Geometry, calculated (isolated molecules, Å, at the energy minimum)

CN(C)[C@H]1C[C@@H]1O, C5H11NO:

Rotational constants (GHz): 5.050, 1.754, 1.421

18
C5H11NO
H -0.450 0.466 2.056
C -0.049 -0.536 0.148
H -1.603 0.664 -1.691
C -1.094 1.291 -0.944
C 1.078 0.560 -1.630
H -0.532 -1.328 -0.426
H 1.170 -2.043 1.229
H 1.280 1.533 -2.074
H -1.755 1.407 -0.087
O -1.328 -1.451 2.024
C 0.974 -0.983 1.160
H 2.017 0.135 -1.279
C -0.386 -0.511 1.594
H -0.915 2.271 -1.383
N 0.168 0.716 -0.509
H -1.056 -1.768 2.887
H 1.811 -0.324 1.337
H 0.669 -0.099 -2.411

CN(C)[C@H]1C[C@H]1c1ccc(Cl)cc1, C11H14ClN:

Rotational constants (GHz): 1.578, 0.341, 0.318

27
C11H14ClN
N 0.504 -1.631 0.339
C -1.517 -1.321 -1.106
C 0.066 3.397 -0.335
C 0.408 -3.005 0.799
H 0.775 -3.074 1.821
C -0.802 2.208 1.576
H -1.271 0.150 1.270
H -2.075 -1.277 -0.182
C -0.601 -0.157 -1.399
H 0.993 -3.697 0.174
H -0.464 0.063 -2.449
H 0.441 4.311 -0.773
H 0.465 -2.063 -1.761
H 0.255 2.253 -2.129
H -0.633 -3.324 0.780
H 2.533 -1.755 -0.288
H 2.264 -1.237 1.390
C 1.880 -1.165 0.373
C -0.043 2.235 -1.089
H 1.918 -0.123 0.061
C -0.040 -1.499 -0.975
Cl -0.181 4.811 1.954
H -1.094 2.206 2.616
C -0.908 1.055 0.808
C -0.314 3.372 0.998
H -2.030 -1.781 -1.937
C -0.528 1.047 -0.536

CN(C)[C@H]1C[C@H]1c1ccc(F)cc1, C11H14FN:

Rotational constants (GHz): 1.657, 0.442, 0.409

27
C11H14FN
N -1.132 -0.407 -1.246
H 2.348 -0.562 3.694
C 0.821 1.034 -1.864
H 2.259 -0.365 -0.969
C -2.081 -0.209 -2.327
C 1.705 -0.087 2.969
C 0.021 1.166 1.137
C -0.180 1.352 2.500
F 0.475 0.900 4.711
H 2.696 -0.894 1.256
C 1.304 0.105 -0.777
C 1.888 -0.263 1.602
H 1.485 1.231 -2.693
H -0.979 1.976 2.871
C 1.055 0.354 0.666
C 0.667 0.720 3.392
H -0.651 1.641 0.440
H -3.095 -0.230 -1.929
H -1.908 0.759 -2.793
H -0.660 -1.782 0.249
C 0.209 -0.323 -1.731
H 0.207 1.865 -1.553
H -1.999 -0.987 -3.102
H 0.498 -1.073 -2.470
C -1.357 -1.679 -0.581
H -2.373 -1.709 -0.188
H -1.224 -2.533 -1.262